Geometry and vibrations (calculated, gas phase, Å, at the energy minimum)

O=[N+]([O-])c1cc2nc(Br)nnc2nc1/C=N\c1ccccc1, C13H7BrN6O2:

Frequencies (harmonic, cm-1): 12, 32, 61, 62, 83, 86, 117, 136, 148, 211, 218, 237, 270, 279, 338, 362, 405, 412, 438, 456, 482, 496, 511, 561, 573, 617, 624, 634, 661, 696, 711, 734, 748, 781, 792, 814, 834, 843, 853, 871, 923, 940, 943, 953, 986, 1005, 1016, 1042, 1046, 1082, 1099, 1172, 1187, 1189, 1208, 1218, 1277, 1314, 1326, 1352, 1371, 1388, 1410, 1444, 1474, 1484, 1522, 1536, 1571, 1603, 1626, 1645, 1657, 1696, 3150, 3179, 3189, 3196, 3205, 3213, 3224
Zero-point energy: 504 kJ/mol
Entropy at 298.15 K (vibrations below 60 cm^-1 counted as 60): 569.2 J/(mol K)
Rotational constants (GHz): 0.540, 0.111, 0.108

29
O=[N+]([O-])c1cc2nc(Br)nnc2nc1/C=N\c1ccccc1
C -2.06 -0.24 0.16
C 1.11 0.20 -0.67
C -2.17 -1.18 -2.06
H 2.54 -1.10 0.22
H -2.12 -1.04 -3.13
N 0.97 -0.66 -1.85
C -1.98 -0.09 -1.22
N 0.59 2.28 0.40
N -1.76 1.18 -1.81
C 2.00 -0.17 0.28
N 2.54 2.59 3.28
C 1.50 1.94 1.35
C -2.31 -1.50 0.70
O 0.78 -0.10 -2.92
N 1.70 2.86 2.33
C -0.71 1.84 -1.52
H -0.60 2.84 -1.93
C 2.21 0.73 1.35
H -2.38 -1.62 1.77
H -2.52 -3.29 -2.17
N 3.09 0.45 2.34
Br 4.37 1.11 4.67
C -2.39 -2.44 -1.52
C -2.46 -2.60 -0.13
H -2.64 -3.58 0.29
C 0.37 1.43 -0.57
H -1.96 0.62 0.80
O 1.09 -1.86 -1.68
C 3.19 1.38 3.24

O=[N+]([O-])c1cc2scnc2nn1, C5H2N4O2S:

Frequencies (harmonic, cm-1): 18, 101, 194, 195, 294, 336, 386, 410, 508, 511, 564, 618, 634, 681, 752, 767, 797, 818, 860, 876, 928, 930, 1070, 1150, 1187, 1238, 1317, 1372, 1381, 1405, 1518, 1557, 1594, 1631, 3224, 3242
Zero-point energy: 210 kJ/mol
Entropy at 298.15 K (vibrations below 60 cm^-1 counted as 60): 392.8 J/(mol K)
Rotational constants (GHz): 2.269, 0.540, 0.436

14
O=[N+]([O-])c1cc2scnc2nn1
O 1.97 -0.83 -2.73
N 1.30 -1.12 0.65
H -3.09 1.81 2.14
S -2.11 1.59 -0.11
C -0.74 0.56 -0.07
O 2.98 -1.96 -1.18
C 0.13 0.15 -1.06
H 0.07 0.43 -2.10
C 1.12 -0.70 -0.60
N -1.42 0.56 2.19
N 0.48 -0.72 1.59
N 2.11 -1.21 -1.58
C -0.52 0.10 1.25
C -2.28 1.33 1.61